Geometry, computed (isolated molecules, Å, at the energy minimum)

C=CC/C(CCC#N)=N\C, C8H12N2:

22
C8H12N2
H -1.7217 0.3231 -3.0344
C 0.1917 1.6803 1.5780
C 0.3750 -0.4394 -0.3792
H 0.8140 -2.7654 1.1500
H -1.6688 -1.1486 -2.0516
H 2.1751 -0.6810 0.7684
H 0.4278 -1.3007 2.0749
H 0.6041 -0.0979 -2.4661
C -2.4397 0.5247 -1.0937
H -0.8186 -2.5142 1.7563
C 0.0481 -2.0106 1.3381
C 1.6391 0.1068 0.2357
H 0.0870 1.3072 -1.5581
H 0.1051 2.5181 2.2543
H -0.7284 1.2109 1.2532
C 1.3891 1.2616 1.1706
C -1.5023 -0.0739 -2.0444
H 2.2777 1.7707 1.5257
N -0.3447 -1.3762 0.0884
C -0.0579 0.2296 -1.6604
N -3.1550 1.0324 -0.3405
H 2.3034 0.4425 -0.5650

Rotational constants (GHz): 1.644, 0.992, 0.893

C=CC/C(CCC(=O)O)=N\C, C8H13NO2:

24
C8H13NO2
H -1.8024 -1.7569 1.9112
N -0.8381 -0.1640 0.9886
O 2.3001 0.1772 2.7820
C -0.7425 -0.7634 -2.2760
H 0.8709 -1.3787 -1.0484
O 2.4010 -0.4545 0.6393
C 0.3308 -1.4945 -1.9798
C -1.3571 0.2887 -1.3893
H -2.4000 0.0283 -1.1973
H -1.3730 1.2368 -1.9334
H -1.7848 -1.8687 0.1455
C 2.0168 0.3250 1.4739
C -1.8771 -1.1847 0.9910
H 1.1526 1.2744 -0.9238
H -1.2386 -0.9089 -3.2290
H 0.7017 -2.2265 -2.6829
H -2.8685 -0.7277 0.9596
H 0.0391 2.4872 -0.3266
C 1.2432 1.5847 1.2059
C 0.4768 1.5120 -0.0986
H 1.9697 2.3995 1.1731
H 0.5805 1.7651 2.0479
C -0.6224 0.4819 -0.0854
H 2.8214 -0.6322 2.8526

Rotational constants (GHz): 1.626, 0.734, 0.682